Calculated reaction enthalpies from bond strengths (gas phase, 298.15 K, bond dissociation enthalpies in kJ/mol, from a machine-learned potential, ±2 kJ/mol)

CC(C)c1nccc(C2CC2)n1 + CCl (chloromethane) -> CC (ethane) + CC(Cl)c1nccc(C2CC2)n1; broken C-C in CC(C)c1nccc(C2CC2)n1 327.0, C-Cl in CCl (chloromethane) 349.7; formed C-C in CC (ethane) 376.5, C-Cl in CC(Cl)c1nccc(C2CC2)n1 303.9; ΔH 676.7 - 680.4 = -3.7 kJ/mol

OC1CN(C(F)(F)F)CCO1 + F (hydrogen fluoride) -> OC1CN(F)CCO1 + FC(F)F (fluoroform); broken N-C in OC1CN(C(F)(F)F)CCO1 405.9, F-H in F (hydrogen fluoride) 570.3; formed N-F in OC1CN(F)CCO1 298.1, C-H in FC(F)F (fluoroform) 446.1; ΔH 976.2 - 744.2 = 232.0 kJ/mol

CC(=O)Nc1ccc(O)cn1 + C (methane) -> CNC(C)=O (N-methylacetamide) + Oc1cccnc1 (3-hydroxypyridine); broken N-C in CC(=O)Nc1ccc(O)cn1 463.4, C-H in C (methane) 438.0; formed N-C in CNC(C)=O (N-methylacetamide) 394.4, C-H in Oc1cccnc1 (3-hydroxypyridine) 453.9; ΔH 901.4 - 848.3 = 53.1 kJ/mol

NCC1CNC1=O + ClCl (chlorine) -> NC(Cl)C1CNC1=O + Cl (hydrogen chloride); broken C-H in NCC1CNC1=O 383.2, Cl-Cl in ClCl (chlorine) 242.0; formed C-Cl in NC(Cl)C1CNC1=O 342.1, H-Cl in Cl (hydrogen chloride) 431.1; ΔH 625.2 - 773.2 = -148.0 kJ/mol

C=CCC(Br)C[Si](C)(C)C + C (methane) -> C[Si](C)(C)C + C=CCC(C)Br; broken Si-C in C=CCC(Br)C[Si](C)(C)C 370.4, C-H in C (methane) 438.0; formed Si-C in C[Si](C)(C)C 389.1, C-H in C=CCC(C)Br 417.9; ΔH 808.4 - 807.0 = 1.4 kJ/mol

O=C(O)CF + O (water) -> OCF + O=CO (formic acid); broken C-C in O=C(O)CF 376.0, O-H in O (water) 496.4; formed C-O in OCF 431.5, C-H in O=CO (formic acid) 411.6; ΔH 872.4 - 843.1 = 29.3 kJ/mol